**Computed tautomers (isolated molecules, 298.15 K, ±1.4 kJ/mol)**

| tautomer A | tautomer B | ΔH (A to B) (kJ/mol) | ΔG (A to B) (kJ/mol) | B at equilibrium (%) |
| --- | --- | --- | --- | --- |
| O=NC1=C(O)N=CNN1 | ONc1nncnc1O | -124 | -123 | >99 |
| O=c1[nH]cn[nH]c1=NO | ONc1nncnc1O | 44 | 47 | <1 |
| O=NC1NN=CN=C1O | ONc1nncnc1O | -98 | -96 | >99 |
| O=c1[nH]cnnc1NO | ONc1nncnc1O | 21 | 21 | <1 |
| ON=c1[nH]ncs1 | ONc1nncs1 | 4 | 6 | 7 |
| ON=c1nn[nH][nH]1 | ONc1nnn[nH]1 | -86 | -87 | >99 |
| O=NC1=NNNN1 | ONc1nnn[nH]1 | -216 | -216 | >99 |
| ONc1nn[nH]n1 | ONc1nnn[nH]1 | 1 | 1 | 38 |
| ON=c1[nH]nn[nH]1 | ONc1nnn[nH]1 | -23 | -18 | >99 |
| ON=c1[nH]nns1 | ONc1nnns1 | -6 | -4 | 83 |
| O=NC1=NNNS1 | ONc1nnns1 | -169 | -169 | >99 |
| ON=c1nn[nH]s1 | ONc1nnns1 | -41 | -41 | >99 |
| ON=c1nns[nH]1 | ONc1nnsn1 | -66 | -66 | >99 |
| O=NC1=NSNN1 | ONc1nnsn1 | -173 | -173 | >99 |
| O=NC1=NNSN1 | ONc1nnsn1 | -198 | -197 | >99 |
| O=C1CC(F)=CO1 | Oc1cc(F)co1 | 40 | 39 | <1 |
| OC1=CN=CC1 | Oc1cc[nH]c1 | -52 | -53 | >99 |
| OC1=CC=NC1 | Oc1cc[nH]c1 | -35 | -37 | >99 |
| O=C1CC=NC1 | Oc1cc[nH]c1 | -11 | -12 | >99 |
| O=C1C=CNC1 | Oc1cc[nH]c1 | 1 | -1 | 61 |
| O=C1C=CC(O)C(=O)C1 | Oc1ccc(O)c(O)c1 | -53 | -53 | >99 |
| O=C1CC=C(O)C(=O)C1 | Oc1ccc(O)c(O)c1 | -26 | -26 | >99 |
| O=C1CCC(=O)C(=O)C1 | Oc1ccc(O)c(O)c1 | -51 | -48 | >99 |
| O=C1CC(O)=CC=C1O | Oc1ccc(O)c(O)c1 | -47 | -47 | >99 |